Electron affinities of radicals, calculated (isolated molecules, 298.15 K, ±0.5 kcal/mol):

radical	anion	electron affinity (kcal/mol)
COP(=O)(OC)C(C)C[CH]C#N	COP(=O)(OC)C(C)C[CH-]C#N	39.5